Enthalpies of isomers (computed, isolated molecules, 298.15 K):

C4H5F3 (±0.007 eV):

| isomer | relative enthalpy (eV) |
| --- | --- |
| FC/C=C\C(F)F | 0.109 |
| FC/C=C/C(F)F | 0.000 |

C14H22F3NO2S (±0.04 eV):

| isomer | relative enthalpy (eV) |
| --- | --- |
| C#C[C@]1(OC(F)(F)F)CC[C@H](COC)C[C@H](N(C)C)SC1 | 2.696 |
| CC(C)(C)[C@H]1NC[C@@H]2[C@H]3S[C@H]3C[C@@H](OC(F)(F)F)[C@@H]2[C@@H]1O | 0.000 |